Bond strengths (calculated, gas phase, 298.15 K, ±0.5 kcal/mol)

**CC(=O)NC=CB(O)O**

bond	radicals formed	bond dissociation enthalpy (kcal/mol)
C-C	[CH3] (methyl radical) + O=[C]NC=CB(O)O	89.7
C-N	C[C]=O (acetyl radical) + [NH]C=CB(O)O	86.7
C-N	CC([NH])=O + [CH]=CB(O)O	113.2
C-B	[CH]=CNC(C)=O + O[B]O	122.5
B-O	CC(=O)NC=C[B]O + [OH] (hydroxyl radical)	149.9
C-H	[CH2]C(=O)NC=CB(O)O + [H] (hydrogen atom)	101.1
N-H	CC(=O)[N]C=CB(O)O + [H] (hydrogen atom)	99.8
C-H	CC(=O)N[C]=CB(O)O + [H] (hydrogen atom)	110.2
C-H	CC(=O)NC=[C]B(O)O + [H] (hydrogen atom)	110.7
O-H	CC(=O)NC=CB([O])O + [H] (hydrogen atom)	117.4

**CC(CCBr)c1ccccc1**

bond	radicals formed	bond dissociation enthalpy (kcal/mol)
C-C	[CH3] (methyl radical) + BrCC[CH]c1ccccc1	78.1
C-C	C[CH]c1ccccc1 + [CH2]CBr	75.6
C-C	[CH2]C(C)c1ccccc1 + [CH2]Br	91.3
C-Br	[CH2]CC(C)c1ccccc1 + [Br] (bromine atom)	72.3
C-C	C[CH]CCBr + [c]1ccccc1 (phenyl radical)	102.4
C-H	[CH2]C(CCBr)c1ccccc1 + [H] (hydrogen atom)	101.5
C-H	C[C](CCBr)c1ccccc1 + [H] (hydrogen atom)	87.9
C-H	CC([CH]CBr)c1ccccc1 + [H] (hydrogen atom)	98.4
C-H	CC(C[CH]Br)c1ccccc1 + [H] (hydrogen atom)	99.1
C-H	CC(CCBr)c1[c]cccc1 + [H] (hydrogen atom)	111.8
C-H	CC(CCBr)c1c[c]ccc1 + [H] (hydrogen atom)	112.4
C-H	CC(CCBr)c1cc[c]cc1 + [H] (hydrogen atom)	112.9

**CC(=O)NC=CC(O)[SiH3]**

bond	radicals formed	bond dissociation enthalpy (kcal/mol)
C-C	[CH3] (methyl radical) + O=[C]NC=CC(O)[SiH3]	89.5
C-N	C[C]=O (acetyl radical) + [NH]C=CC(O)[SiH3]	83.5
C-N	CC([NH])=O + [CH]=CC(O)[SiH3]	112.5
C-C	[CH]=CNC(C)=O + O[CH][SiH3]	95.4
C-O	CC(=O)NC=C[CH][SiH3] + [OH] (hydroxyl radical)	74.7
C-Si	CC(=O)NC=C[CH]O + [SiH3]	62.1
C-H	[CH2]C(=O)NC=CC(O)[SiH3] + [H] (hydrogen atom)	97.8
N-H	CC(=O)[N]C=CC(O)[SiH3] + [H] (hydrogen atom)	95.1
C-H	CC(=O)N[C]=CC(O)[SiH3] + [H] (hydrogen atom)	113.1
C-H	CC(=O)NC=[C]C(O)[SiH3] + [H] (hydrogen atom)	111.4
C-H	CC(=O)NC=C[C](O)[SiH3] + [H] (hydrogen atom)	77.7
O-H	CC(=O)NC=CC([O])[SiH3] + [H] (hydrogen atom)	91.5
Si-H	CC(=O)NC=CC(O)[SiH2] + [H] (hydrogen atom)	91.9

**O=CCCl**

bond	radicals formed	bond dissociation enthalpy (kcal/mol)
C-C	[CH]=O (formyl radical) + [CH2]Cl	79.3
C-Cl	[CH2]C=O + [Cl] (chlorine atom)	74.6
C-H	O=[C]CCl + [H] (hydrogen atom)	89.3
C-H	O=C[CH]Cl + [H] (hydrogen atom)	88.5